Reaction enthalpies from bond strengths, computed (gas phase, 298.15 K, bond dissociation enthalpies in kcal/mol, ±0.5 kcal/mol):

C=CC1CCC(=O)C(C#N)C1 + C → CC1CCC(=O)C(C#N)C1 + C=C
Broken: C-C in C=CC1CCC(=O)C(C#N)C1 100.2, C-H in C 104.7
Formed: C-C in CC1CCC(=O)C(C#N)C1 90.1, C-H in C=C 110.5
ΔH = 204.9 - 200.6 = 4.3 kcal/mol